Molecules in contact, computed (gas phase, best geometry found, against the relaxed molecules far apart, ±0.4 kJ/mol)

pair                         energy gained on contact (kJ/mol)
C#N with S=C=S               7
C[C@@H](N)CO with ClC(Cl)Cl  22